Computed tautomeric equilibria (isolated molecules, 298.15 K, from a machine-learned potential, ±0.6 kcal/mol)

tautomer A: tautomer B | ΔH (A to B) (kcal/mol) | ΔG (A to B) (kcal/mol)
CC(O)=Nc1cnc(-c2ccccc2)cn1: CC(=O)Nc1cnc(-c2ccccc2)cn1 | -5.7 | -6.6
CC(=O)N=c1cnc(-c2ccccc2)c[nH]1: CC(=O)Nc1cnc(-c2ccccc2)cn1 | -9.4 | -10.0
C=C(O)N=c1cnc(-c2ccccc2)c[nH]1: CC(=O)Nc1cnc(-c2ccccc2)cn1 | -33.9 | -34.9
C=C(O)Nc1cnc(-c2ccccc2)cn1: CC(=O)Nc1cnc(-c2ccccc2)cn1 | -21.7 | -22.5
CC(O)=Nc1cnc(Br)cn1: CC(=O)Nc1cnc(Br)cn1 | -6.1 | -7.0
CC(=O)N=c1cnc(Br)c[nH]1: CC(=O)Nc1cnc(Br)cn1 | -11.2 | -11.8
C=C(O)Nc1cnc(Br)cn1: CC(=O)Nc1cnc(Br)cn1 | -22.5 | -23.3
C=C(O)N=c1cnc(Br)c[nH]1: CC(=O)Nc1cnc(Br)cn1 | -35.7 | -36.7